Isomers (computed, isolated molecules, 298.15 K)

C6H11NO3 (±0.5 kcal/mol)

| isomer | enthalpy above the lowest of these (kcal/mol) |
| --- | --- |
| CC(=O)OCCCC(N)=O | 6.0 |
| CC(=O)NCCCC(=O)O | 3.2 |
| NC(=O)CCCCC(=O)O | 0.0 |
| CC(=O)CCCC[N+](=O)[O-] | 87.5 |
| COC(=O)CCNC(C)=O | 12.4 |

C9H15BrO (±0.2 kcal/mol)

| isomer | enthalpy above the lowest of these (kcal/mol) |
| --- | --- |
| CC(C)(C)CC(=O)/C=C/CBr | 0.0 |
| CC(C)(C)CC(=O)/C=C\CBr | 1.3 |

C15H18N2 (±0.7 kcal/mol)

| isomer | enthalpy above the lowest of these (kcal/mol) |
| --- | --- |
| CN(C)c1cccc(NCc2ccccc2)c1 | 19.9 |
| C=C[C@H](CN)C[C@@H](C=C)c1ccc(C#N)cc1 | 40.6 |
| CC(C)(C)c1ccnc(Cc2ccccc2)n1 | 0.0 |
| C[C@H](c1ccc2ccccc2n1)[C@@H]1CCNC1 | 6.5 |
| Cc1ccc([C@H](CN)Cc2ccncc2)cc1 | 7.8 |
| CC(C)(C)c1ncc(Cc2ccccc2)cn1 | 3.3 |

C9H12BrN (±0.5 kcal/mol)

| isomer | enthalpy above the lowest of these (kcal/mol) |
| --- | --- |
| CN(C)[C@H](Br)c1ccccc1 | 4.8 |
| NCCCc1cccc(Br)c1 | 0.0 |
| CC(C)(C)c1ccncc1Br | 2.6 |